**Isomers, computed (isolated molecules, 298.15 K)**

C14H16FNO4S (±1.3 kJ/mol)

isomer	ΔH relative to the lowest isomer listed (kJ/mol)
O=[N+]([O-])c1ccc(CS(=O)(=O)[C@@H]2CC[C@H]3CC[C@@H]32)cc1F	82
O=[N+]([O-])c1ccc(CS(=O)(=O)[C@@H]2CC[C@@H]3CC[C@H]32)cc1F	79
O=[N+]([O-])c1ccc(CS(=O)(=O)[C@@H]2CC[C@@H]3CC[C@@H]32)cc1F	4
O=[N+]([O-])c1ccc(CS(=O)(=O)[C@@H]2CC[C@H]3CC[C@H]32)cc1F	0

C15H28ClNO (±1.2 kJ/mol)

isomer	ΔH relative to the lowest isomer listed (kJ/mol)
COCC(C)(C)[C@@H]1CCN[C@@H]2[C@@H]1CCCC[C@H]2Cl	30
COCC(C)(C)[C@@H]1CCN[C@@H]2[C@H]1CCCC[C@H]2Cl	10
COCC(C)(C)[C@@H]1CCN[C@@H]2[C@H]1CCCC[C@@H]2Cl	9
COCC(C)(C)[C@@H]1CCN[C@H]2[C@@H]1CCCC[C@H]2Cl	0

C5H9FN2O2 (±1.9 kJ/mol)

isomer	ΔH relative to the lowest isomer listed (kJ/mol)
CN(C)/C=N/OC(=O)CF	284
NC/C=N/OC(=O)CCF	259
CN(CF)C(=O)CC(N)=O	16
CC(=O)NCNC(=O)CF	12
CC(=O)NCC(=O)NCF	2
NC(=O)CNC(=O)CCF	0

C7H10N4O5S (±3 kJ/mol)

isomer	ΔH relative to the lowest isomer listed (kJ/mol)
CO[C@@H](O)S(=O)(=O)c1ncc(/C=N/O)nc1N	306
CC(=O)NCOC(=O)NS(=O)(=O)c1ncc[nH]1	0

C9H18N2O (±0.9 kJ/mol)

isomer	ΔH relative to the lowest isomer listed (kJ/mol)
CC(=O)N[C@@H]1CCCC[C@@H]1CN	3
CC(=O)N[C@@H]1CCCC[C@H]1CN	0

C9H7Cl2NO2 (±1 kJ/mol)

isomer	ΔH relative to the lowest isomer listed (kJ/mol)
O=C(Cc1ccc(Cl)cc1)O/N=C/Cl	9
O=C(Cc1ccc(Cl)cc1)O/N=C\Cl	0

C11H18S (±0.9 kJ/mol)

isomer	ΔH relative to the lowest isomer listed (kJ/mol)
C1C[C@@H]2CC[C@@H]3SCC[C@H]3[C@H]2C1	42
C1C[C@@H]2CC[C@@H]3SCC[C@@H]3[C@@H]2C1	14
C1C[C@@H]2CC[C@@H]3SCC[C@H]3[C@@H]2C1	3
C1C[C@@H]2CC[C@@H]3SCC[C@@H]3[C@H]2C1	0

C8H8O2 (±0.8 kJ/mol)

isomer	ΔH relative to the lowest isomer listed (kJ/mol)
C#C[C@@H](O)/C=C\C(=O)C=C	0
C#C[C@@H](O)/C=C/C(=O)C=C	0